**Computed conformers (isolated molecules, atoms numbered as in the SMILES, hydrogens last, ±0.1 kcal/mol)**

**C[C@H](CCc1ccoc1)c1cc(N)cc(Nc2cccnc2)c1**

conformer	shape	ΔE (kcal/mol)
1	C1-C2-C3-C4 173°; C2-C3-C4-C5 91°; C3-C4-C5-C6 -92°; C1-C2-C10-C11 -112°; C11-C12-N13-H36 27°	0.00
2	C1-C2-C3-C4 178°; C2-C3-C4-C5 171°; C3-C4-C5-C6 60°; C1-C2-C10-C11 -108°; C11-C12-N13-H36 157°	0.20
3	C1-C2-C3-C4 179°; C2-C3-C4-C5 -60°; C3-C4-C5-C6 -61°; C1-C2-C10-C11 -115°; C11-C12-N13-H36 -24°	0.20
4	C1-C2-C3-C4 -179°; C2-C3-C4-C5 -59°; C3-C4-C5-C6 -61°; C1-C2-C10-C11 -115°; C11-C12-N13-H36 -156°	0.47
5	C1-C2-C3-C4 176°; C2-C3-C4-C5 179°; C3-C4-C5-C6 -68°; C1-C2-C10-C11 64°; C11-C12-N13-H36 -26°	1.11

**C[C@](CCc1ncccc1NN)(c1nnsn1)C(F)(F)F**

conformer	shape	ΔE (kcal/mol)
1	C1-C2-C3-C4 -50°; C2-C3-C4-C5 -50°; C3-C4-C5-N6 109°; C9-C10-N11-N12 -24°; C10-N11-N12-H33 -41°	0.00
2	C1-C2-C3-C4 -61°; C2-C3-C4-C5 -173°; C3-C4-C5-N6 -108°; C9-C10-N11-N12 -24°; C10-N11-N12-H33 -99°; hydrogen bond N11-H···N14 2.24 Å	1.05
3	C1-C2-C3-C4 -56°; C2-C3-C4-C5 -75°; C3-C4-C5-N6 -71°; C9-C10-N11-N12 -6°; C10-N11-N12-H33 79°	2.59
4	C1-C2-C3-C4 -61°; C2-C3-C4-C5 177°; C3-C4-C5-N6 -74°; C9-C10-N11-N12 108°; C10-N11-N12-H33 -29°; hydrogen bond N12-H···N17 2.26 Å	3.59
5	C1-C2-C3-C4 62°; C2-C3-C4-C5 178°; C3-C4-C5-N6 93°; C9-C10-N11-N12 -20°; C10-N11-N12-H33 -37°	4.52

**C[C@](CCl)(C[C@H](N)N[C@@H]1CCCCN1)[C@@H]1CCCCN1**

conformer	shape	ΔE (kcal/mol)
1	C1-C2-C3-Cl4 -59°; C1-C2-C5-C6 -61°; C2-C5-C6-N7 -76°; C5-C6-N7-H29 -145°; C5-C6-N8-C9 -170°; hydrogen bond N7-H···N14 2.15 Å; hydrogen bond N20-H···N7 2.22 Å	0.00
2	C1-C2-C3-Cl4 66°; C1-C2-C5-C6 51°; C2-C5-C6-N7 -166°; C5-C6-N7-H29 175°; C5-C6-N8-C9 -163°	0.01
3	C1-C2-C3-Cl4 -179°; C1-C2-C5-C6 82°; C2-C5-C6-N7 -63°; C5-C6-N7-H29 -68°; C5-C6-N8-C9 56°	1.39
4	C1-C2-C3-Cl4 -172°; C1-C2-C5-C6 52°; C2-C5-C6-N7 -151°; C5-C6-N7-H29 -65°; C5-C6-N8-C9 -149°	2.56

**C[C@](CCl)(C[C@@H](N)N[C@H]1CCCCN1)[C@H]1CCCCN1**

conformer	shape	ΔE (kcal/mol)
1	C1-C2-C3-Cl4 -68°; C1-C2-C5-C6 -168°; C2-C5-C6-N7 171°; C5-C6-N7-H29 64°; C5-C6-N8-C9 177°; N8 on C9 equatorial; C2 on C15 equatorial	0.00
2	C1-C2-C3-Cl4 -52°; C1-C2-C5-C6 -54°; C2-C5-C6-N7 159°; C5-C6-N7-H29 -61°; C5-C6-N8-C9 -176°; N8 on C9 axial; C2 on C15 equatorial	0.64
3	C1-C2-C3-Cl4 68°; C1-C2-C5-C6 64°; C2-C5-C6-N7 73°; C5-C6-N7-H29 57°; C5-C6-N8-C9 -56°; N8 on C9 equatorial; C2 on C15 equatorial	2.51
4	C1-C2-C3-Cl4 -36°; C1-C2-C5-C6 76°; C2-C5-C6-N7 88°; C5-C6-N7-H29 73°; C5-C6-N8-C9 80°; N8 on C9 axial; C2 on C15 equatorial	5.48
5	C1-C2-C3-Cl4 -41°; C1-C2-C5-C6 71°; C2-C5-C6-N7 83°; C5-C6-N7-H29 -81°; C5-C6-N8-C9 -44°; N8 on C9 equatorial; C2 on C15 equatorial; hydrogen bond N14-H···N7 2.22 Å	6.03

**C[C@H](CCl)[C@]1(Oc2cnno2)NCC[C@@H]1[N+](=O)[O-]**

conformer	shape	ΔE (kcal/mol)
1	C1-C2-C3-Cl4 67°; C1-C2-C5-O6 75°; C2-C5-O6-C7 -121°; C5-O6-C7-C8 -134°; C14-C15-N16-O17 -25°	0.00
2	C1-C2-C3-Cl4 69°; C1-C2-C5-O6 72°; C2-C5-O6-C7 -120°; C5-O6-C7-C8 111°; C14-C15-N16-O17 -43°	0.67
3	C1-C2-C3-Cl4 -60°; C1-C2-C5-O6 173°; C2-C5-O6-C7 -132°; C5-O6-C7-C8 70°; C14-C15-N16-O17 -30°	0.79
4	C1-C2-C3-Cl4 68°; C1-C2-C5-O6 -59°; C2-C5-O6-C7 -70°; C5-O6-C7-C8 -14°; C14-C15-N16-O17 138°	1.62
5	C1-C2-C3-Cl4 -52°; C1-C2-C5-O6 77°; C2-C5-O6-C7 -85°; C5-O6-C7-C8 -11°; C14-C15-N16-O17 -40°	2.41

**C[C@H](CCl)[C@@]1(Oc2cnno2)NCC[C@H]1[N+](=O)[O-]**

conformer	shape	ΔE (kcal/mol)
1	C1-C2-C3-Cl4 159°; C1-C2-C5-O6 50°; C2-C5-O6-C7 98°; C5-O6-C7-C8 -5°; C14-C15-N16-O17 -138°	0.00
2	C1-C2-C3-Cl4 157°; C1-C2-C5-O6 55°; C2-C5-O6-C7 163°; C5-O6-C7-C8 -69°; C14-C15-N16-O17 -129°	0.14
3	C1-C2-C3-Cl4 67°; C1-C2-C5-O6 46°; C2-C5-O6-C7 70°; C5-O6-C7-C8 -143°; C14-C15-N16-O17 -153°	0.59
4	C1-C2-C3-Cl4 67°; C1-C2-C5-O6 46°; C2-C5-O6-C7 82°; C5-O6-C7-C8 -170°; C14-C15-N16-O17 29°	0.72
5	C1-C2-C3-Cl4 -66°; C1-C2-C5-O6 165°; C2-C5-O6-C7 81°; C5-O6-C7-C8 158°; C14-C15-N16-O17 -134°	1.40